Calculated bond dissociation enthalpies (isolated molecules, 298.15 K, some bonds left out, machine-learned potential, ±2 kJ/mol)

COC(CCF)=NC[SiH3]

bond: radicals formed | bond dissociation enthalpy (kJ/mol)
C-O: methyl radical, [CH3] + [O]C(CCF)=NC[SiH3] | 284.0
C-O: methoxy radical, C[O] + FCC[C]=NC[SiH3] | 400.2
C-C: CO[C]=NC[SiH3] + [CH2]CF | 396.9
C-C: [CH2]C(=NC[SiH3])OC + [CH2]F | 352.7
C-N: COC(=[N])CCF + [CH2][SiH3] | 319.9
C-Si: [CH2]N=C(CCF)OC + [SiH3] | 310.6
C-H: [CH2]OC(CCF)=NC[SiH3] + hydrogen atom, [H] | 416.1
C-H: COC([CH]CF)=NC[SiH3] + hydrogen atom, [H] | 387.7
C-H: COC(C[CH]F)=NC[SiH3] + hydrogen atom, [H] | 418.1
C-H: COC(CCF)=N[CH][SiH3] + hydrogen atom, [H] | 367.2
Si-H: COC(CCF)=NC[SiH2] + hydrogen atom, [H] | 386.0

COC(=O)Cc1cccc(C(=O)N=[N+]=[N-])c1

C-O: methyl radical, [CH3] + [N-]=[N+]=NC(=O)c1cccc(CC([O])=O)c1 | 367.6
C-O: methoxy radical, C[O] + [N-]=[N+]=NC(=O)c1cccc(C[C]=O)c1 | 419.8
C-C: CO[C]=O + [CH2]c1cccc(C(=O)N=[N+]=[N-])c1 | 338.8
C-C: [CH2]C(=O)OC + [N-]=[N+]=NC(=O)c1c[c]ccc1 | 413.2
C-C: COC(=O)Cc1c[c]ccc1 + [N-]=[N+]=N[C]=O | 437.6
C-N: COC(=O)Cc1cccc([C]=O)c1 + [N]=[N+]=[N-] | 331.0
C-H: [CH2]OC(=O)Cc1cccc(C(=O)N=[N+]=[N-])c1 + hydrogen atom, [H] | 417.2
C-H: COC(=O)[CH]c1cccc(C(=O)N=[N+]=[N-])c1 + hydrogen atom, [H] | 358.1
C-H: COC(=O)Cc1[c]ccc(C(=O)N=[N+]=[N-])c1 + hydrogen atom, [H] | 474.0
C-H: COC(=O)Cc1c[c]cc(C(=O)N=[N+]=[N-])c1 + hydrogen atom, [H] | 473.5
C-H: COC(=O)Cc1cc[c]c(C(=O)N=[N+]=[N-])c1 + hydrogen atom, [H] | 476.3
C-H: COC(=O)Cc1[c]c(C(=O)N=[N+]=[N-])ccc1 + hydrogen atom, [H] | 475.7

N#CCC1CCC(OC(F)(F)F)CC1

C-C: [C]#N + [CH2]C1CCC(OC(F)(F)F)CC1 | 509.3
C-C: [CH2]C#N + FC(F)(F)OC1CC[CH]CC1 | 348.3
C-O: N#CCC1CC[CH]CC1 + [O]C(F)(F)F | 420.6
C-O: N#CCC1CCC([O])CC1 + F[C](F)F | 442.9
C-F: N#CCC1CCC(O[C](F)F)CC1 + fluorine atom, [F] | 535.3
C-H: N#C[CH]C1CCC(OC(F)(F)F)CC1 + hydrogen atom, [H] | 392.1
C-H: N#CC[C]1CCC(OC(F)(F)F)CC1 + hydrogen atom, [H] | 414.0
C-H: N#CCC1[CH]CC(OC(F)(F)F)CC1 + hydrogen atom, [H] | 417.7
C-H: N#CCC1C[CH]C(OC(F)(F)F)CC1 + hydrogen atom, [H] | 421.4
C-H: N#CCC1CC[C](OC(F)(F)F)CC1 + hydrogen atom, [H] | 414.8

CC(C)c1nc(C(F)(F)F)co1

C-C: methyl radical, [CH3] + C[CH]c1nc(C(F)(F)F)co1 | 323.6
C-C: isopropyl radical, C[CH]C + FC(F)(F)c1co[c]n1 | 472.5
C-C: CC(C)c1n[c]co1 + F[C](F)F | 482.3
C-F: CC(C)c1nc([C](F)F)co1 + fluorine atom, [F] | 507.1
C-H: [CH2]C(C)c1nc(C(F)(F)F)co1 + hydrogen atom, [H] | 430.2
C-H: C[C](C)c1nc(C(F)(F)F)co1 + hydrogen atom, [H] | 354.2
C-H: CC(C)c1nc(C(F)(F)F)[c]o1 + hydrogen atom, [H] | 511.9

Nc1ccc(C(Cl)CCC(F)F)cc1

C-N: amino radical, [NH2] + FC(F)CCC(Cl)c1cc[c]cc1 | 438.9
C-C: Nc1cc[c]cc1 + FC(F)CC[CH]Cl | 424.5
C-Cl: Nc1ccc([CH]CCC(F)F)cc1 + chlorine atom, [Cl] | 303.4
C-C: Nc1ccc([CH]Cl)cc1 + [CH2]CC(F)F | 319.8
C-C: [CH2]C(Cl)c1ccc(N)cc1 + [CH2]C(F)F | 385.2
C-C: [CH2]CC(Cl)c1ccc(N)cc1 + F[CH]F | 400.9
C-F: Nc1ccc(C(Cl)CC[CH]F)cc1 + fluorine atom, [F] | 506.2
N-H: [NH]c1ccc(C(Cl)CCC(F)F)cc1 + hydrogen atom, [H] | 382.3
C-H: Nc1[c]cc(C(Cl)CCC(F)F)cc1 + hydrogen atom, [H] | 475.0
C-H: Nc1c[c]c(C(Cl)CCC(F)F)cc1 + hydrogen atom, [H] | 472.0
C-H: Nc1ccc([C](Cl)CCC(F)F)cc1 + hydrogen atom, [H] | 359.0
C-H: Nc1ccc(C(Cl)[CH]CC(F)F)cc1 + hydrogen atom, [H] | 414.5
C-H: Nc1ccc(C(Cl)C[CH]C(F)F)cc1 + hydrogen atom, [H] | 421.8
C-H: Nc1ccc(C(Cl)CC[C](F)F)cc1 + hydrogen atom, [H] | 423.9

CP(C)C1C(=O)NC(=O)C1CF

C-P: methyl radical, [CH3] + C[P]C1C(=O)NC(=O)C1CF | 314.3
C-P: C[P]C + O=C1[CH]C(CF)C(=O)N1 | 294.9
C-C: CP(C)C1[CH]C(=O)NC1=O + [CH2]F | 355.3
C-F: [CH2]C1C(=O)NC(=O)C1P(C)C + fluorine atom, [F] | 473.6
C-H: [CH2]P(C)C1C(=O)NC(=O)C1CF + hydrogen atom, [H] | 417.9
C-H: CP(C)[C]1C(=O)NC(=O)C1CF + hydrogen atom, [H] | 376.3
N-H: CP(C)C1C(=O)[N]C(=O)C1CF + hydrogen atom, [H] | 490.5
C-H: CP(C)C1[C](CF)C(=O)NC1=O + hydrogen atom, [H] | 384.3
C-H: CP(C)C1C(=O)NC(=O)C1[CH]F + hydrogen atom, [H] | 421.9